Conformers, calculated (isolated molecules, atoms numbered as in the SMILES, hydrogens last, machine-learned potential, ±0.4 kJ/mol):

COc1cc(Br)no1

conformer	shape	energy above the lowest (kJ/mol)
1	C1-O2-C3-C4 -1°	0.0
2	C1-O2-C3-C4 -179°	0.8

COc1cc(C(=O)O)no1

conformer	shape	energy above the lowest (kJ/mol)
1	C1-O2-C3-C4 -1°; C4-C5-C6-O7 0°; C5-C6-O8-H15 0°; hydrogen bond O8-H···N9 2.11 Å	0.0
2	C1-O2-C3-C4 179°; C4-C5-C6-O7 -1°; C5-C6-O8-H15 0°; hydrogen bond O8-H···N9 2.10 Å	3.1
3	C1-O2-C3-C4 0°; C4-C5-C6-O7 0°; C5-C6-O8-H15 180°	3.5
4	C1-O2-C3-C4 -180°; C4-C5-C6-O7 1°; C5-C6-O8-H15 -180°	5.9

COc1cc(CN)no1

conformer	shape	energy above the lowest (kJ/mol)
1	C1-O2-C3-C4 -1°; C4-C5-C6-N7 -48°; C5-C6-N7-H16 -67°	0.0
2	C1-O2-C3-C4 0°; C4-C5-C6-N7 -74°; C5-C6-N7-H16 -58°	1.8
3	C1-O2-C3-C4 179°; C4-C5-C6-N7 -48°; C5-C6-N7-H16 -67°	2.3
4	C1-O2-C3-C4 180°; C4-C5-C6-N7 -69°; C5-C6-N7-H16 59°	2.4
5	C1-O2-C3-C4 0°; C4-C5-C6-N7 116°; C5-C6-N7-H16 58°	5.1

COc1cc(Cl)no1

conformer	shape	energy above the lowest (kJ/mol)
1	C1-O2-C3-C4 0°	0.0
2	C1-O2-C3-C4 -180°	0.8

COc1cc(N(C)C)no1

conformer	shape	energy above the lowest (kJ/mol)
1	C1-O2-C3-C4 1°; C4-C5-N6-C7 -33°	0.0
2	C1-O2-C3-C4 180°; C4-C5-N6-C7 170°	0.5

COc1cc(NC(C)=O)no1

conformer	shape	energy above the lowest (kJ/mol)
1	C1-O2-C3-C4 0°; C4-C5-N6-C7 0°; C5-N6-C7-C8 -179°	0.0
2	C1-O2-C3-C4 -180°; C4-C5-N6-C7 -1°; C5-N6-C7-C8 -179°	3.5
3	C1-O2-C3-C4 0°; C4-C5-N6-C7 -179°; C5-N6-C7-C8 -1°	13.5
4	C1-O2-C3-C4 179°; C4-C5-N6-C7 179°; C5-N6-C7-C8 1°	13.9
5	C1-O2-C3-C4 180°; C4-C5-N6-C7 0°; C5-N6-C7-C8 0°	16.3